**Computed reaction energies (isolated molecules, 298.15 K, ±0.7 kcal/mol)**

reaction	heat of reaction (kcal/mol)
NC=CC=Cc1ccc(N)cc1 + [H][H] -> NCCC=Cc1ccc(N)cc1	-19.2
NC=CC=Cc1ccc(N)cc1 + Cl -> Nc1ccc(C=CCC(N)Cl)cc1	-11.9
NC=CC=Cc1ccc(N)cc1 + Br -> NCC(Br)C=Cc1ccc(N)cc1	-9.1